Proton affinities (computed, gas phase, 298.15 K, from a machine-learned potential, ±0.5 kcal/mol)

COc1cc(C#N)ccc1SC

ion formed: atom; proton affinity (kcal/mol)
COc1cc(C#[NH+])ccc1SC: N; 201.1
COc1cc(C#N)ccc1[SH+]C: S; 198.5
C[OH+]c1cc(C#N)ccc1SC: O; 187.3

CC(=O)OCCS

CC(=[OH+])OCCS: O; 197.4
CC(=O)OCC[SH2+]: S; 188.5
CC(=O)[OH+]CCS: O; 182.0